# Computed conformers (gas phase, atoms numbered as in the SMILES, hydrogens last, ±0.1 kcal/mol)

## CC(=O)CC(=S)S

conformer,shape,ΔE (kcal/mol)
1,C1-C2-C4-C5 88°; C2-C4-C5-S6 -115°; C4-C5-S7-H13 -4°,0.00
2,C1-C2-C4-C5 -52°; C2-C4-C5-S6 105°; C4-C5-S7-H13 177°,0.67
3,C1-C2-C4-C5 47°; C2-C4-C5-S6 72°; C4-C5-S7-H13 178°,1.44
4,C1-C2-C4-C5 -177°; C2-C4-C5-S6 93°; C4-C5-S7-H13 177°,1.44

## CN(c1ccncc1)[C@@]12CCCC[C@@H]1CCN2

conformer,shape,ΔE (kcal/mol)
1,C1-N2-C3-C4 -172°; C1-N2-C9-C10 108°; N2 on C9 equatorial; N17 on C9 axial; C15 on C14 equatorial,0.00
2,C1-N2-C3-C4 150°; C1-N2-C9-C10 -80°; N2 on C9 equatorial; N17 on C9 axial; C15 on C14 equatorial,1.26
3,C1-N2-C3-C4 145°; C1-N2-C9-C10 68°; N2 on C9 equatorial; N17 on C9 axial; C15 on C14 equatorial,1.84
4,C1-N2-C3-C4 55°; C1-N2-C9-C10 -157°; N2 on C9 axial; N17 on C9 equatorial; C15 on C14 axial,2.45

## CN(c1ccncc1)[C@@]12CCCC[C@H]1CCN2

conformer,shape,ΔE (kcal/mol)
1,C1-N2-C3-C4 -118°; C1-N2-C9-C10 56°; N2 on C9 axial; N17 on C9 equatorial; C15 on C14 equatorial,0.00
2,C1-N2-C3-C4 59°; C1-N2-C9-C10 -165°; N2 on C9 axial; N17 on C9 equatorial; C15 on C14 equatorial,0.23
3,C1-N2-C3-C4 55°; C1-N2-C9-C10 54°; N2 on C9 axial; N17 on C9 equatorial; C15 on C14 equatorial,1.73
4,C1-N2-C3-C4 145°; C1-N2-C9-C10 47°; N2 on C9 axial; N17 on C9 equatorial; C15 on C14 equatorial,4.15
5,C1-N2-C3-C4 69°; C1-N2-C9-C10 -171°,4.84

## NCC(=O)CCC(=O)C(=O)O

conformer,shape,ΔE (kcal/mol)
1,H12-N1-C2-C3 -62°; N1-C2-C3-O4 -5°; C2-C3-C5-C6 163°; C3-C5-C6-C7 -65°; C5-C6-C7-O8 -6°; hydrogen bond O11-H···O8 2.03 Å,0.00
2,H12-N1-C2-C3 62°; N1-C2-C3-O4 5°; C2-C3-C5-C6 -162°; C3-C5-C6-C7 -45°; C5-C6-C7-O8 140°; hydrogen bond O11-H···O8 2.00 Å,0.19
3,H12-N1-C2-C3 -151°; N1-C2-C3-O4 18°; C2-C3-C5-C6 -168°; C3-C5-C6-C7 65°; C5-C6-C7-O8 12°; hydrogen bond O11-H···O8 2.03 Å,0.58
4,H12-N1-C2-C3 -77°; N1-C2-C3-O4 157°; C2-C3-C5-C6 -168°; C3-C5-C6-C7 -44°; C5-C6-C7-O8 143°; hydrogen bond O11-H···O8 1.99 Å,1.54

## CC(=O)Nc1ccc2nc(S(C)(=O)=O)[nH]c2c1

conformer,shape,ΔE (kcal/mol)
1,C1-C2-N4-C5 -177°; C2-N4-C5-C6 178°; N9-C10-S11-C12 53°,0.00
2,C1-C2-N4-C5 -177°; C2-N4-C5-C6 176°; N9-C10-S11-C12 -52°,0.04
3,C1-C2-N4-C5 176°; C2-N4-C5-C6 3°; N9-C10-S11-C12 48°,1.87
4,C1-C2-N4-C5 -177°; C2-N4-C5-C6 -3°; N9-C10-S11-C12 -1°,2.87

## C#CSc1c(CC(=O)OC)cc(C)c2c(OC)ccc(NN)c12

conformer,shape,ΔE (kcal/mol)
1,C2-S3-C4-C5 -125°; C4-C5-C6-C7 -70°; C5-C6-C7-O8 32°; C6-C7-O9-C10 -177°; C14-C15-O16-C17 -178°,0.00
2,C2-S3-C4-C5 124°; C4-C5-C6-C7 -74°; C5-C6-C7-O8 -26°; C6-C7-O9-C10 179°; C14-C15-O16-C17 179°,1.04
3,C2-S3-C4-C5 117°; C4-C5-C6-C7 -72°; C5-C6-C7-O8 -28°; C6-C7-O9-C10 180°; C14-C15-O16-C17 180°,1.93
4,C2-S3-C4-C5 115°; C4-C5-C6-C7 -68°; C5-C6-C7-O8 158°; C6-C7-O9-C10 179°; C14-C15-O16-C17 -180°,2.35